# Enthalpies of isomers, calculated (isolated molecules, 298.15 K)

## C12H11N3O2 (±3 kJ/mol)

isomer: ΔH relative to the lowest isomer listed (kJ/mol)
O=C(CONc1ccccc1)c1cncnc1: 164.0
O/N=C/c1cncc(OCc2ccccc2)n1: 137.7
O=C(O)c1cnnc2ccc3c(c12)CCNC3: 0.0

## C5H7FO (±0.7 kJ/mol)

C/C=C\[C@H](F)C=O: 6.4
C/C=C/[C@H](F)C=O: 0.0

## C15H11N (±3 kJ/mol)

N#Cc1ccc([C@H]2C=CC3=CC=C[C@@H]32)cc1: 194.0
1-(4-pyridyl)naphthalene (c1ccc2c(-c3ccncc3)cccc2c1): 9.7
c1ccc(-c2ccc3cccnc3c2)cc1: 0.0

## C13H15NO2 (±1.1 kJ/mol)

C=C(C)[C@H](O)[C@H](O)Cc1ccc(C#N)cc1: 2.7
C=C(C)[C@H](O)[C@@H](O)Cc1ccc(C#N)cc1: 0.0

## C7H12O2 (±1.7 kJ/mol)

C=C(C)C(=O)CCOC: 28.0
C=CCC(=O)CCCO: 0.0

## C8H16OSi (±0.8 kJ/mol)

C=C[C@H](CC)OC/C=C\[SiH3]: 0.6
C=C[C@H](CC)OC/C=C/[SiH3]: 0.0

## C6H13NO2Si (±0.8 kJ/mol)

CC(=O)OCN(C)/C=C\[SiH3]: 17.2
CC(=O)OCN(C)/C=C/[SiH3]: 0.0

## C4H6N2O2 (±0.8 kJ/mol)

C=C(N)/C=C\[N+](=O)[O-]: 18.8
C=C(N)/C=C/[N+](=O)[O-]: 0.0